Computed electron affinities of radicals (isolated molecules, 298.15 K, machine-learned potential, ±0.5 kcal/mol)

| radical | anion | electron affinity (kcal/mol) |
| --- | --- | --- |
| C=CC(F)OC(=O)[CH]F | C=CC(F)OC(=O)[CH-]F | 48.1 |